Electron affinities of radicals, calculated (gas phase, 298.15 K, ±1.9 kJ/mol)

radical: anion | electron affinity (kJ/mol)
NC[CH]C(=O)NCF: NC[CH-]C(=O)NCF | 173.0
NCCC(=O)[N]CF: NCCC(=O)[N-]CF | 307.8
NC[CH]C(=O)NCO: NC[CH-]C(=O)NCO | 183.4
NCCC(=O)[N]CO: NCCC(=O)[N-]CO | 302.1
NCCC(=O)NC[O]: NCCC(=O)NC[O-] | 246.3
NC[CH]C(=O)NCS: NC[CH-]C(=O)NCS | 176.6
NCCC(=O)[N]CS: NCCC(=O)[N-]CS | 305.6
NCCC(=O)NC[S]: NCCC(=O)NC[S-] | 243.6
NCC[N]C(=O)CBr: NCC[N-]C(=O)CBr | 306.3
NCCNC(=O)[CH]Br: NCCNC(=O)[CH-]Br | 179.4
NCC[N]C(=O)CC=O: NCC[N-]C(=O)CC=O | 305.8
NCCNC(=O)[CH]C=O: NCCNC(=O)[CH-]C=O | 291.3
[NH]CCNC(=O)CCN: [NH-]CCNC(=O)CCN | 131.7
NCC[N]C(=O)CCN: NCC[N-]C(=O)CCN | 285.6
NC[CH]C(=O)NCCN: NC[CH-]C(=O)NCCN | 155.4
[NH]CCNC(=O)CCl: [NH-]CCNC(=O)CCl | 127.6
NCC[N]C(=O)CCl: NCC[N-]C(=O)CCl | 301.0
NCCNC(=O)[CH]Cl: NCCNC(=O)[CH-]Cl | 177.3
[NH]CCNC(=O)CF: [NH-]CCNC(=O)CF | 139.7
NCC[N]C(=O)CF: NCC[N-]C(=O)CF | 294.2
NCCNC(=O)[CH]F: NCCNC(=O)[CH-]F | 148.8